# Deprotonation enthalpies, computed (gas phase, 298.15 K, from a machine-learned potential, ±0.7 kcal/mol)

## COCN(CC#CSC(F)(F)F)C1SCC1(OC)S(N)(=O)=O

ion formed: atom; deprotonation enthalpy (kcal/mol)
- COCN(CC#CSC(F)(F)F)C1SCC1(OC)S([NH-])(=O)=O: N; 335.1

## COCN(CC1CCCC1P(C)C)c1nscc1NC(C)=O

- COCN(CC1CCCC1P(C)C)c1nscc1[N-]C(C)=O: N; 341.6
- [CH2-]C(=O)Nc1csnc1N(COC)CC1CCCC1P(C)C: C; 365.1

## COCN(c1ncc([Si](C)(C)C)nn1)c1nnn[nH]1

- COCN(c1ncc([Si](C)(C)C)nn1)c1nnn[n-]1: N; 329.1